**Heats of reaction, calculated (gas phase, 298.15 K, machine-learned potential, ±0.02 eV)**

| reaction | type | ΔH (eV) |
| --- | --- | --- |
| ON=Cc1nnsc1O + [H][H] ⇌ ONCc1nnsc1O | hydrogenation of the C=N bond | -0.509 |
| ON=Cc1nnsc1O + C ⇌ C=NO + Cc1nnsc1O | exchange of groups with methane | 0.576 |
| ON=Cc1nnsn1 + [H][H] ⇌ ONCc1nnsn1 | hydrogenation of the C=N bond | -0.714 |